**Heats of reaction, computed (isolated molecules, 298.15 K, ±3 kJ/mol)**

reaction: type | ΔH (kJ/mol) | Gibbs energy of reaction (kJ/mol)
NC(N)C(=O)OCC(F)(F)F + ClCl (chlorine) → NC(N)(Cl)C(=O)OCC(F)(F)F + Cl (hydrogen chloride): chlorination of a saturated carbon | -140.9 | -136.9
NC(N)C(=O)OCC(F)(F)F + O (water) → NC(N)C(=O)O + OCC(F)(F)F: hydrolysis of the C(=O)-O bond | 2.5 | -2.1
NC(N)C(=O)OCC1CC1 + [H][H] (hydrogen) → CC(C)COC(=O)C(N)N: opening of the three-membered ring with hydrogen | -159.2 | -126.5
NC(N)C(=O)OCC1CC1 + C (methane) → CC1CC1 (methylcyclopropane) + COC(=O)C(N)N: exchange of groups with methane | 23.6 | 13.5